Geometry and vibrations, calculated (isolated molecules, Å, at the energy minimum)

C=C[C@H]1CCC[C@@H](C[C@H]2CCN[C@H]2C(=O)OC)C1, C15H25NO2

Harmonic vibrations (cm^-1): 20, 36, 56, 71, 83, 100, 115, 128, 145, 162, 172, 213, 231, 238, 270, 294, 332, 341, 360, 371, 401, 417, 458, 468, 516, 556, 640, 671, 681, 718, 765, 797, 800, 850, 862, 873, 890, 903, 919, 932, 937, 950, 962, 968, 994, 997, 1018, 1020, 1054, 1058, 1074, 1090, 1100, 1115, 1124, 1144, 1148, 1168, 1186, 1188, 1206, 1212, 1217, 1224, 1246, 1253, 1264, 1288, 1291, 1302, 1314, 1317, 1323, 1330, 1343, 1353, 1358, 1366, 1378, 1383, 1388, 1391, 1405, 1418, 1464, 1474, 1483, 1487, 1490, 1492, 1494, 1496, 1499, 1505, 1507, 1536, 1692, 1786, 2993, 3000, 3004, 3012, 3012, 3019, 3027, 3031, 3046, 3049, 3058, 3060, 3064, 3069, 3073, 3076, 3077, 3084, 3111, 3127, 3141, 3141, 3180, 3232, 3546
Zero-point energy: 1013 kJ/mol
Entropy at 298.15 K (vibrations below 60 cm^-1 counted as 60): 576.6 J/(mol K)
Rotational constants (GHz): 0.617, 0.257, 0.226

43
C=C[C@H]1CCC[C@@H](C[C@H]2CCN[C@H]2C(=O)OC)C1 C15H25NO2
C -4.8378 0.2651 -0.3188
C -3.9424 -0.1615 0.5706
C -2.5807 0.4275 0.7622
C -2.4098 0.9728 2.1823
C -1.0130 1.5428 2.3982
C 0.0574 0.5037 2.0862
C -0.0867 -0.0403 0.6665
C 0.9791 -1.0910 0.3521
C 2.3641 -0.5124 0.0511
C 3.4707 -1.5512 0.2382
C 3.3549 -2.4131 -1.0197
N 2.9322 -1.4771 -2.0783
C 2.5724 -0.2061 -1.4541
C 1.3641 0.3889 -2.1278
O 0.5235 -0.2405 -2.7213
O 1.3156 1.7188 -1.9663
C 0.1456 2.3366 -2.5144
C -1.4896 -0.6029 0.4585
H -5.8073 -0.2018 -0.4145
H -4.6186 1.0960 -0.9775
H -4.1924 -0.9995 1.2159
H -2.4675 1.2619 0.0596
H -2.5821 0.1574 2.8931
H -3.1702 1.7306 2.3780
H -0.8730 2.4107 1.7463
H -0.9070 1.8986 3.4242
H 1.0517 0.9311 2.2322
H -0.0350 -0.3321 2.7887
H 0.0340 0.8053 -0.0200
H 1.0516 -1.7729 1.2052
H 0.6496 -1.6937 -0.4986
H 2.5415 0.3790 0.6540
H 3.3583 -2.1262 1.1560
H 4.4432 -1.0571 0.2602
H 4.3025 -2.8837 -1.2773
H 2.6163 -3.2050 -0.8751
H 2.1269 -1.8293 -2.5778
H 3.3880 0.5135 -1.5507
H 0.1012 2.1723 -3.5875
H 0.2397 3.3923 -2.2890
H -0.7492 1.9217 -2.0548
H -1.5942 -0.9571 -0.5694
H -1.6278 -1.4720 1.1134

CC(=O)[C@H]1C[C@@H](S(C)(=O)=O)OC1=O, C7H10O5S

Harmonic vibrations (cm^-1): 52, 69, 75, 86, 161, 167, 189, 198, 240, 274, 304, 324, 356, 385, 439, 503, 513, 530, 591, 633, 684, 707, 776, 787, 798, 895, 955, 971, 975, 986, 1009, 1053, 1073, 1108, 1149, 1184, 1195, 1214, 1246, 1287, 1307, 1330, 1350, 1354, 1381, 1401, 1459, 1465, 1466, 1484, 1505, 1786, 1864, 3054, 3064, 3069, 3090, 3121, 3129, 3144, 3170, 3172, 3182
Zero-point energy: 458 kJ/mol
Entropy at 298.15 K (vibrations below 60 cm^-1 counted as 60): 473.4 J/(mol K)
Rotational constants (GHz): 1.109, 0.641, 0.541

23
CC(=O)[C@H]1C[C@@H](S(C)(=O)=O)OC1=O C7H10O5S
C -1.6519 0.3304 -2.3902
C -0.5827 -0.6244 -1.9589
O 0.3590 -0.9228 -2.6501
C -0.7294 -1.3187 -0.5886
C 0.6069 -1.6165 0.0801
C 0.6352 -0.6158 1.2368
S 1.4853 0.8898 0.7239
C 1.2698 1.9710 2.0986
O 0.7377 1.4170 -0.3837
O 2.8733 0.5693 0.5834
O -0.7076 -0.2732 1.5303
C -1.5160 -0.5476 0.4527
O -2.6623 -0.2258 0.4427
H -1.5058 0.5784 -3.4363
H -2.6410 -0.0916 -2.2206
H -1.5783 1.2319 -1.7818
H -1.3010 -2.2247 -0.7995
H 0.6406 -2.6247 0.4846
H 1.4396 -1.4897 -0.6086
H 1.1170 -0.9800 2.1407
H 1.6985 2.9225 1.7924
H 0.2074 2.0746 2.2978
H 1.8057 1.5706 2.9544

C#C[C@H](CS)C(=O)NCC(N)=O, C7H10N2O2S

Harmonic vibrations (cm^-1): 28, 44, 57, 96, 124, 141, 153, 218, 251, 277, 279, 338, 370, 432, 457, 497, 523, 546, 582, 608, 653, 658, 673, 694, 745, 765, 816, 884, 896, 925, 1017, 1033, 1083, 1112, 1152, 1216, 1247, 1271, 1300, 1328, 1343, 1356, 1409, 1462, 1474, 1576, 1634, 1724, 1771, 2172, 2701, 3040, 3081, 3087, 3149, 3161, 3456, 3537, 3622, 3701
Zero-point energy: 442 kJ/mol
Entropy at 298.15 K (vibrations below 60 cm^-1 counted as 60): 480.7 J/(mol K)
Rotational constants (GHz): 1.125, 0.537, 0.483

22
C#C[C@H](CS)C(=O)NCC(N)=O C7H10N2O2S
C 0.2438 2.5975 1.9613
C -0.4449 1.9923 1.1783
C -1.2673 1.2279 0.2439
C -2.3016 0.3596 0.9698
S -1.5681 -0.9397 1.9919
C -0.4678 0.3494 -0.7223
O -1.0629 -0.3881 -1.4985
N 0.8691 0.4557 -0.6828
C 1.7213 -0.3186 -1.5654
C 1.9768 -1.7288 -1.0368
N 0.8930 -2.5362 -1.0714
O 3.0735 -2.0700 -0.6361
H 0.8418 3.1424 2.6498
H -1.8145 1.9295 -0.3925
H -2.9595 0.9829 1.5695
H -2.8916 -0.1620 0.2201
H -0.9951 -0.1214 2.8825
H 1.2825 0.9996 0.0556
H 2.6818 0.1778 -1.6522
H 1.2388 -0.3682 -2.5405
H -0.0096 -2.1507 -1.3031
H 0.9606 -3.4308 -0.6210